# Reaction enthalpies from bond strengths, computed (isolated molecules, 298.15 K, bond dissociation enthalpies in kJ/mol, ±2 kJ/mol)

N#Cc1cc(CO)on1 + CCl (chloromethane) → CC(O)c1cc(C#N)no1 + Cl (hydrogen chloride)
Broken: C-H in N#Cc1cc(CO)on1 348.3, C-Cl in CCl (chloromethane) 349.7
Formed: C-C in CC(O)c1cc(C#N)no1 318.1, H-Cl in Cl (hydrogen chloride) 431.1
ΔH = 698.0 - 749.2 = -51.2 kJ/mol